**Computed heats of reaction (isolated molecules, 298.15 K, from a machine-learned potential, ±0.03 eV)**

reaction                                                                                         ΔH (eV)
CC#CC=C=CC(C)=O + hydrogen chloride, Cl → CC#CC(Cl)C=CC(C)=O                                     -0.865
CC#CC=C=CCF + chlorine, ClCl → CC#CC=C=CC(F)Cl + hydrogen chloride, Cl                           -1.319
CC#CC=C=COC(F)(F)F + bromine, BrBr → CC#CC=C(Br)C(Br)OC(F)(F)F                                   -1.746
CC(=O)C=C=CC(F)(F)F + chlorine, ClCl → O=C(C=C=CC(F)(F)F)CCl + hydrogen chloride, Cl             -1.028
CC(=O)C=C=CN(C)C + hydrogen, [H][H] → CC(=O)C=CCN(C)C                                            -1.581
CC(=O)C=C=Cc1ccco1 + hydrogen cyanide, C#N → CC(O)(C#N)C=C=Cc1ccco1                              -0.300
CC(=O)CC=C=Cc1ccco1 + methane, C → C=C=CCC(C)=O + 2-methylfuran, Cc1ccco1                        0.263
CC(=O)NC=C=CC(N)=O + chlorine, ClCl → NC(=O)C=C=CNC(=O)CCl + hydrogen chloride, Cl               -1.143
CC(=O)NC=C=CC=O + hydrogen peroxide, OO → CC(=O)NC=C=CC(=O)O + water, O                          -3.704
CC(=O)NC=C=CCO + hydrogen, [H][H] → CC(=O)NCC=CCO                                                -1.737
CC(=O)OC=C=CCl + 1,3-butadiene, C=CC=C → CC(=O)OC=C1CC=CCC1Cl                                    -2.597
CC(=O)OC=C=Cc1cccs1 + nitric acid, O[N+](=O)[O-] → CC(=O)OC=C=Cc1cc([N+](=O)[O-])cs1 + water, O  -1.248